## Computed electron affinities of radicals (isolated molecules, 298.15 K, ±0.5 kcal/mol)

radical: anion | electron affinity (kcal/mol)
NCOC(=O)[C](N)N: NCOC(=O)[C-](N)N | 20.9
CC1(C[NH])OCCO1: CC1(C[NH-])OCCO1 | 22.2
[NH]C(N)C(=O)OCN: [NH-]C(N)C(=O)OCN | 38.2
N#C[C]1CCCC1O: N#C[C-]1CCCC1O | 39.9
[CH2]C(=O)CC=CP: [CH2-]C(=O)CC=CP | 48.0
CC(=O)[CH]C=CP: CC(=O)[CH-]C=CP | 48.7
CP(C)C(Cl)C[O]: CP(C)C(Cl)C[O-] | 58.1
N#CC1CCCC1[O]: N#CC1CCCC1[O-] | 59.3